Calculated reaction energies (isolated molecules, 298.15 K, machine-learned potential, ±0.6 kcal/mol)

reaction	type	heat of reaction (kcal/mol)	Gibbs energy of reaction (kcal/mol)	log10 K
Nc1ccc(CC=NO)cc1 + nitric acid, O[N+](=O)[O-] = Nc1ccc(CC=NO)c([N+](=O)[O-])c1 + water, O	nitration of the aromatic ring with nitric acid	-28.9	-26.8	19.6
Nc1ccc(CC=NO)cc1 + nitric acid, O[N+](=O)[O-] = Nc1ccc(CC=NO)cc1[N+](=O)[O-] + water, O	nitration of the aromatic ring with nitric acid	-32.5	-30.7	22.5
Nc1ccc(CC=NO)cc1 + chlorine, ClCl = Nc1ccc(CC=NO)c(Cl)c1 + hydrogen chloride, Cl	chlorination of the aromatic ring	-29.8	-29.1	21.3
Nc1ccc(CC=NO)cc1 + chlorine, ClCl = Nc1ccc(C(Cl)C=NO)cc1 + hydrogen chloride, Cl	chlorination of a saturated carbon	-28.0	-27.3	20.0
Nc1ccc(CC=NO)cc1 + methane, C = C=NO + CCc1ccc(N)cc1	exchange of groups with methane	7.1	5.2	-3.8
Nc1ccc(CC=NO)cc1 + chlorine, ClCl = Nc1ccc(CC=NO)cc1Cl + hydrogen chloride, Cl	chlorination of the aromatic ring	-30.6	-29.8	21.8
Nc1ccc(CC=NO)cc1 + methane, C = CC=NO + Cc1ccc(N)cc1	exchange of groups with methane	2.4	-0.2	0.2
Nc1ccc(CC=NO)cc1 + hydrogen, [H][H] = Nc1ccc(CCNO)cc1	hydrogenation of the C=N bond	-15.2	-6.2	4.5
O=C(O)C(CF)=NO + chlorine, ClCl = O=C(O)C(=NO)C(F)Cl + hydrogen chloride, Cl	chlorination of a saturated carbon	-25.5	-24.7	18.1
O=C(O)C(CF)=NO + methane, C = CC(=NO)C(=O)O + fluoromethane, CF	exchange of groups with methane	-1.7	-3.1	2.3
O=C(O)C(CF)=NO + methane, C = acetic acid, CC(=O)O + ON=CCF	exchange of groups with methane	-0.7	-3.6	2.7
O=C(O)C(CF)=NO + hydrogen, [H][H] = O=C(O)C(CF)NO	hydrogenation of the C=N bond	-18.2	-9.4	6.9
O=C(O)C(CF)=NO + methylamine, CN = CNC(=O)C(CF)=NO + water, O	condensation of the acid with methylamine	-10.6	-10.4	7.6
O=C(O)C(CF)=NO = ON=CCF + carbon dioxide, O=C=O	loss of carbon dioxide	-9.8	-20.7	15.2
O=C(O)C(CF)=NO + methanol, CO = COC(=O)C(CF)=NO + water, O	esterification with methanol	-3.7	-3.0	2.2
O=C(O)CC(=NO)OC(F)(F)F + methylamine, CN = CNC(=O)CC(=NO)OC(F)(F)F + water, O	condensation of the acid with methylamine	-8.8	-7.8	5.7
O=C(O)CC(=NO)OC(F)(F)F + chlorine, ClCl = O=C(O)C(Cl)C(=NO)OC(F)(F)F + hydrogen chloride, Cl	chlorination of a saturated carbon	-20.8	-20.1	14.7
O=C(O)CC(=NO)OC(F)(F)F + methane, C = propionic acid, CCC(=O)O + ON=COC(F)(F)F	exchange of groups with methane	3.9	1.0	-0.7
O=C(O)CC(=NO)OC(F)(F)F + methanol, CO = COC(=O)CC(=NO)OC(F)(F)F + water, O	esterification with methanol	-5.2	-3.8	2.8
O=C(O)CC(=NO)OC(F)(F)F + hydrogen, [H][H] = O=C(O)CC(NO)OC(F)(F)F	hydrogenation of the C=N bond	-20.1	-11.5	8.4
O=C(O)CC(=NO)OC(F)(F)F = CC(=NO)OC(F)(F)F + carbon dioxide, O=C=O	loss of carbon dioxide	-10.6	-22.1	16.2
O=C(O)CC(=NO)OC(F)(F)F + methane, C = CCC(=NO)OC(F)(F)F + formic acid, O=CO	exchange of groups with methane	6.3	4.1	-3.0
O=C(O)CC(COc1ccccc1)=NO = CC(COc1ccccc1)=NO + carbon dioxide, O=C=O	loss of carbon dioxide	-7.9	-19.6	14.4
O=C(O)CC(COc1ccccc1)=NO + nitric acid, O[N+](=O)[O-] = O=C(O)CC(COc1ccc([N+](=O)[O-])cc1)=NO + water, O	nitration of the aromatic ring with nitric acid	-30.9	-29.3	21.5
O=C(O)CC(COc1ccccc1)=NO + methylamine, CN = CNC(=O)CC(COc1ccccc1)=NO + water, O	condensation of the acid with methylamine	-7.5	-6.4	4.7
O=C(O)CC(COc1ccccc1)=NO + hydrogen, [H][H] = O=C(O)CC(COc1ccccc1)NO	hydrogenation of the C=N bond	-14.2	-5.3	3.9
O=C(O)CC(COc1ccccc1)=NO + chlorine, ClCl = O=C(O)CC(=NO)C(Cl)Oc1ccccc1 + hydrogen chloride, Cl	chlorination of a saturated carbon	-28.7	-28.2	20.7
O=C(O)CC(COc1ccccc1)=NO + methane, C = CCOc1ccccc1 + O=C(O)CC=NO	exchange of groups with methane	5.6	1.9	-1.4
O=C(O)CC(COc1ccccc1)=NO + chlorine, ClCl = O=C(O)C(Cl)C(COc1ccccc1)=NO + hydrogen chloride, Cl	chlorination of a saturated carbon	-22.4	-21.8	16.0
O=C(O)CC(COc1ccccc1)=NO + chlorine, ClCl = O=C(O)CC(COc1cccc(Cl)c1)=NO + hydrogen chloride, Cl	chlorination of the aromatic ring	-29.3	-28.5	20.9
O=C(O)CC(S)=NO + hydrogen, [H][H] = O=C(O)CC(S)NO	hydrogenation of the C=N bond	-13.2	-4.0	2.9
O=C(O)CC(S)=NO + methane, C = acetic acid, CC(=O)O + CC(S)=NO	exchange of groups with methane	-1.2	-3.7	2.7
O=C(O)CC(S)=NO + methane, C = propionic acid, CCC(=O)O + ON=CS	exchange of groups with methane	4.2	2.1	-1.5
O=C(O)CC(S)=NO + chlorine, ClCl = O=C(O)C(Cl)C(S)=NO + hydrogen chloride, Cl	chlorination of a saturated carbon	-23.4	-22.5	16.5
O=C(O)CC(S)=NO + methanol, CO = COC(=O)CC(S)=NO + water, O	esterification with methanol	-5.1	-3.8	2.8
O=C(O)CC(S)=NO + methylamine, CN = CNC(=O)CC(S)=NO + water, O	condensation of the acid with methylamine	-8.9	-8.0	5.9
O=C(O)CC(S)=NO = CC(S)=NO + carbon dioxide, O=C=O	loss of carbon dioxide	-10.3	-20.8	15.3
O=C(O)CCC=NO + chlorine, ClCl = O=C(O)CC(Cl)C=NO + hydrogen chloride, Cl	chlorination of a saturated carbon	-27.8	-27.2	20.0
O=C(O)CCC=NO + chlorine, ClCl = O=C(O)C(Cl)CC=NO + hydrogen chloride, Cl	chlorination of a saturated carbon	-25.6	-25.1	18.4
O=C(O)CCC=NO + methanol, CO = COC(=O)CCC=NO + water, O	esterification with methanol	-4.8	-3.5	2.5
O=C(O)CCC=NO + methane, C = C=NO + CCCC(=O)O	exchange of groups with methane	6.9	4.9	-3.6
O=C(O)CCC=NO = CCC=NO + carbon dioxide, O=C=O	loss of carbon dioxide	-6.4	-17.3	12.7
O=C(O)CCC=NO + hydrogen, [H][H] = O=C(O)CCCNO	hydrogenation of the C=N bond	-14.3	-4.5	3.3
O=C(O)CCC=NO + methylamine, CN = CNC(=O)CCC=NO + water, O	condensation of the acid with methylamine	-6.6	-5.7	4.1
O=C(O)CCC=NO + methane, C = CCCC=NO + formic acid, O=CO	exchange of groups with methane	10.0	7.7	-5.6
O=CC(CC1CO1)=NO + hydrogen, [H][H] = O=CC(CC1CO1)NO	hydrogenation of the C=N bond	-11.6	-3.5	2.5
O=CC(CC1CO1)=NO + methane, C = CC(C=O)=NO + methyloxirane, CC1CO1	exchange of groups with methane	1.2	-1.1	0.8
O=CC(CC1CO1)=NO + water, O = O=CC(CC(O)CO)=NO	opening of the epoxide with water	-23.5	-11.8	8.7
O=CC(CC1CO1)=NO + chlorine, ClCl = O=CC(CC1(Cl)CO1)=NO + hydrogen chloride, Cl	chlorination of a saturated carbon	-30.5	-29.4	21.6
O=CC(CC1CO1)=NO + hydrogen cyanide, C#N = N#CC(O)C(CC1CO1)=NO	addition of hydrogen cyanide to the carbonyl group	-12.5	-0.9	0.7
O=CC(CC1CO1)=NO + hydrogen, [H][H] = OCC(CC1CO1)=NO	hydrogenation of the C=O bond	-18.2	-8.9	6.5
O=CC(CC1CO1)=NO + chlorine, ClCl = O=CC(=NO)C(Cl)C1CO1 + hydrogen chloride, Cl	chlorination of a saturated carbon	-24.2	-23.5	17.2
O=CC(CC1CO1)=NO + methane, C = acetaldehyde, CC=O + ON=CCC1CO1	exchange of groups with methane	6.9	4.1	-3.0
O=CCC(=NO)c1cccs1 + hydrogen, [H][H] = OCCC(=NO)c1cccs1	hydrogenation of the C=O bond	-17.7	-8.6	6.3
O=CCC(=NO)c1cccs1 + chlorine, ClCl = O=CCC(=NO)c1cc(Cl)cs1 + hydrogen chloride, Cl	chlorination of the aromatic ring	-27.2	-26.6	19.5
O=CCC(=NO)c1cccs1 + hydrogen peroxide, OO = O=C(O)CC(=NO)c1cccs1 + water, O	oxidation of the C(=O)-H group with hydrogen peroxide	-87.7	-85.7	62.8
O=CCC(=NO)c1cccs1 + chlorine, ClCl = O=CC(Cl)C(=NO)c1cccs1 + hydrogen chloride, Cl	chlorination of a saturated carbon	-23.4	-22.3	16.3
O=CCC(=NO)c1cccs1 + water, O = ON=C(CC(O)O)c1cccs1	hydration of the carbonyl group	-8.3	4.1	-3.0
O=CCC(=NO)c1cccs1 + nitric acid, O[N+](=O)[O-] = O=CCC(=NO)c1sccc1[N+](=O)[O-] + water, O	nitration of the aromatic ring with nitric acid	-25.1	-23.2	17.0
O=CCC(=NO)c1cccs1 + methane, C = formaldehyde, C=O + CCC(=NO)c1cccs1	exchange of groups with methane	9.7	8.6	-6.3
O=CCC(=NO)c1cccs1 + hydrogen, [H][H] = O=CCC(NO)c1cccs1	hydrogenation of the C=N bond	-10.5	-1.7	1.3